Electron affinities of radicals (calculated, isolated molecules, 298.15 K, machine-learned potential, ±0.02 eV):

radical: anion, electron affinity (eV)
CCC#C[CH]C=O: CCC#C[CH-]C=O, 1.985
CCC#CCC[NH]: CCC#CCC[NH-], 0.887
CCCC#C[CH]C(=O)O: CCCC#C[CH-]C(=O)O, 1.956
CCCC#CCC([O])=O: CCCC#CCC(=O)[O-], 3.602
CCCC#C[CH]C(=O)OC: CCCC#C[CH-]C(=O)OC, 1.847
CCCC#C[CH]C(C)=O: CCCC#C[CH-]C(C)=O, 1.884
[CH2]C(=O)CC#CCCC: [CH2-]C(=O)CC#CCCC, 1.986